# Proton affinities (computed, isolated molecules, 298.15 K, ±2 kJ/mol)

## CC(C)(C)CC(CC#N)=NO

ion formed,atom,proton affinity (kJ/mol)
CC(C)(C)CC(CC#N)=[NH+]O,N,854.6
CC(C)(C)CC(CC#[NH+])=NO,N,807.6
CC(C)(C)CC(CC#N)=N[OH2+],O,756.9

## CC(C)(C)CC=NO

ion formed,atom,proton affinity (kJ/mol)
CC(C)(C)CC=[NH+]O,N,864.3
CC(C)(C)CC=N[OH2+],O,771.5

## CC(C)=NO

ion formed,atom,proton affinity (kJ/mol)
CC(C)=[NH+]O,N,876.0

## CC(C)C(CCC#N)=NO

ion formed,atom,proton affinity (kJ/mol)
CC(C)C(CCC#N)=[NH+]O,N,871.7
CC(C)C(CCC#[NH+])=NO,N,823.0
CC(C)C(CCC#N)=N[OH2+],O,803.1

## CC(C)C(CCO)=NO

ion formed,atom,proton affinity (kJ/mol)
CC(C)C(CCO)=[NH+]O,N,925.7
CC(C)C(CCO)=N[OH2+],O,855.4

## CC(C)C(CP(C)C)=NO

ion formed,atom,proton affinity (kJ/mol)
CC(C)C(C[PH+](C)C)=NO,P,971.9
CC(C)C(CP(C)C)=[NH+]O,N,924.7